## Calculated reaction energies (isolated molecules, 298.15 K, ±2 to 5 kJ/mol)

reaction                                                                                                                                             type                                              ΔH (kJ/mol)
O=C(C=CCC1CC1)CCO + hydrogen, [H][H] → OCCC(O)C=CCC1CC1                                                                                              hydrogenation of the C=O bond                     -44.1
O=C(C=CCC1CC1)CCO + 1,3-butadiene, C=CC=C → O=C(CCO)C1CC=CCC1CC1CC1                                                                                  Diels-Alder reaction with 1,3-butadiene           -156.6
O=C(C=CCC1CC1)CCO + chlorine, ClCl → O=C(C=CCC1CC1)C(Cl)CO + hydrogen chloride, Cl                                                                   chlorination of a saturated carbon                -113.1
O=C(C=CCC1CC1)CCO + hydrogen bromide, Br → O=C(CCO)CC(Br)CC1CC1                                                                                      addition of hydrogen bromide to the C=C bond      -65.3
NCC1CC(C2CC2)CCC1CO + hydrogen, [H][H] → CCCC1CCC(CO)C(CN)C1                                                                                         opening of the three-membered ring with hydrogen  -133.6
NCC1CC(C2CC2)CCC1CO + methane, C → CC1CC(C2CC2)CCC1CO + methylamine, CN                                                                              exchange of groups with methane                   32.5
NCC1CC(C2CC2)CCC1CO + methane, C → CC1CCC(C2CC2)CC1CN + methanol, CO                                                                                 exchange of groups with methane                   36.8
NCC1CC(C2CC2)CCC1CO + chlorine, ClCl → NC(Cl)C1CC(C2CC2)CCC1CO + hydrogen chloride, Cl                                                               chlorination of a saturated carbon                -129.2
C=Cc1ccncc1C(=O)O + hydrogen bromide, Br → O=C(O)c1cnccc1CCBr                                                                                        addition of hydrogen bromide to the C=C bond      -70.6
C=Cc1ccncc1C(=O)O + 1,3-butadiene, C=CC=C → O=C(O)c1cnccc1C1CC=CCC1                                                                                  Diels-Alder reaction with 1,3-butadiene           -160.4
C=Cc1ccncc1C(=O)O + nitric acid, O[N+](=O)[O-] → C=Cc1cc([N+](=O)[O-])ncc1C(=O)O + water, O                                                          nitration of the aromatic ring with nitric acid   -114.5
C=Cc1ccncc1C(=O)O + methylamine, CN → C=Cc1ccncc1C(=O)NC + water, O                                                                                  condensation of the acid with methylamine         -29.6
COC(=O)c1ncc(C(=O)O)cn1 + chlorine, ClCl → O=C(O)c1cnc(C(=O)OCCl)nc1 + hydrogen chloride, Cl                                                         chlorination of a saturated carbon                -115.8
COC(=O)c1ncc(C(=O)O)cn1 + methanol, CO → COC(=O)c1cnc(C(=O)OC)nc1 + water, O                                                                         esterification with methanol                      -22.9
COC(=O)c1ncc(C(=O)O)cn1 + methylamine, CN → CNC(=O)c1cnc(C(=O)OC)nc1 + water, O                                                                      condensation of the acid with methylamine         -27.6
COC(=O)c1ncc(C(=O)O)cn1 + chlorine, ClCl → COC(=O)c1ncc(C(=O)O)c(Cl)n1 + hydrogen chloride, Cl                                                       chlorination of the aromatic ring                 -107.5
C=CC(COC)OC#N + hydrogen bromide, Br → COCC(CCBr)OC#N                                                                                                addition of hydrogen bromide to the C=C bond      -76.9
C=CC(COC)OC#N + methane, C → ethylene, C=C + COCC(C)OC#N                                                                                             exchange of groups with methane                   11.3
C=CC(COC)OC#N + hydrogen bromide, Br → COCC(OC#N)C(C)Br                                                                                              addition of hydrogen bromide to the C=C bond      -77.5
C=CC(COC)OC#N + hydrogen, [H][H] → CCC(COC)OC#N                                                                                                      hydrogenation of the C=C bond                     -135.2
CCC1(C(O)S(C)(=O)=O)CCC(NS(=O)(=O)c2ccccc2)C1 → CCC1(C(=O)S(C)(=O)=O)CCC(NS(=O)(=O)c2ccccc2)C1 + hydrogen, [H][H]                                    loss of hydrogen from the alcohol                 78.0
CCC1(C(O)S(C)(=O)=O)CCC(NS(=O)(=O)c2ccccc2)C1 + nitric acid, O[N+](=O)[O-] → CCC1(C(O)S(C)(=O)=O)CCC(NS(=O)(=O)c2ccc([N+](=O)[O-])cc2)C1 + water, O  nitration of the aromatic ring with nitric acid   -117.0
CCC1(C(O)S(C)(=O)=O)CCC(NS(=O)(=O)c2ccccc2)C1 + chlorine, ClCl → CC(Cl)C1(C(O)S(C)(=O)=O)CCC(NS(=O)(=O)c2ccccc2)C1 + hydrogen chloride, Cl           chlorination of a saturated carbon                -124.4
CCC1(C(O)S(C)(=O)=O)CCC(NS(=O)(=O)c2ccccc2)C1 + nitric acid, O[N+](=O)[O-] → CCC1(C(O)S(C)(=O)=O)CCC(NS(=O)(=O)c2cccc([N+](=O)[O-])c2)C1 + water, O  nitration of the aromatic ring with nitric acid   -117.2
OB(O)C1CCC(Cl)CC1 + chlorine, ClCl → OB(O)C1CCC(Cl)(Cl)CC1 + hydrogen chloride, Cl                                                                   chlorination of a saturated carbon                -123.0
OB(O)C1CCC(Cl)CC1 + water, O → OB(O)C1CCC(O)CC1 + hydrogen chloride, Cl                                                                              exchange of chlorine for hydroxyl                 25.0
OB(O)C1CCC(Cl)CC1 → OB(O)C1CC=CCC1 + hydrogen chloride, Cl                                                                                           loss of hydrogen chloride                         65.8
OB(O)C1CCC(Cl)CC1 + chlorine, ClCl → OB(O)C1(Cl)CCC(Cl)CC1 + hydrogen chloride, Cl                                                                   chlorination of a saturated carbon                -143.1
CC1CC(F)C(=O)O1 + chlorine, ClCl → CC1CC(F)(Cl)C(=O)O1 + hydrogen chloride, Cl                                                                       chlorination of a saturated carbon                -123.6
CC1CC(F)C(=O)O1 + chlorine, ClCl → CC1OC(=O)C(F)C1Cl + hydrogen chloride, Cl                                                                         chlorination of a saturated carbon                -114.6